## Heats of reaction, computed (isolated molecules, 298.15 K, from a machine-learned potential, ±0.03 eV)

reaction	type	heat of reaction (eV)
N#Cc1ccc(-c2cnc[nH]2)cc1 + ClCl ⇌ N#Cc1ccc(-c2cnc[nH]2)c(Cl)c1 + Cl	chlorination of the aromatic ring	-1.195